# Bonds broken and formed (calculated, isolated molecules, 298.15 K, bond dissociation enthalpies in kcal/mol, ±0.4 kcal/mol)

CC(C)(CS)C(F)(F)F + O -> CO + CC(CS)C(F)(F)F; broken C-C in CC(C)(CS)C(F)(F)F 87.9, O-H in O 118.6; formed C-O in CO 91.8, C-H in CC(CS)C(F)(F)F 97.7; ΔH 206.5 - 189.5 = 17.0 kcal/mol

CC(C)(Cl)CF + Cl -> CC(C)(Cl)Cl + CF; broken C-C in CC(C)(Cl)CF 89.2, Cl-H in Cl 103.0; formed C-Cl in CC(C)(Cl)Cl 79.7, C-H in CF 101.0; ΔH 192.2 - 180.7 = 11.5 kcal/mol

CC(C)(Cl)CN + CCl -> CCC(C)(C)Cl + NCl; broken C-N in CC(C)(Cl)CN 86.4, C-Cl in CCl 83.6; formed C-C in CCC(C)(C)Cl 89.2, N-Cl in NCl 61.3; ΔH 170.0 - 150.5 = 19.5 kcal/mol

CC(C)(Cl)CS + N -> CC(C)(Cl)CN + S; broken C-S in CC(C)(Cl)CS 74.4, N-H in N 107.2; formed C-N in CC(C)(Cl)CN 86.4, S-H in S 90.9; ΔH 181.6 - 177.3 = 4.3 kcal/mol